Bonds broken and formed (calculated, isolated molecules, 298.15 K, bond dissociation enthalpies in kcal/mol, machine-learned potential, ±0.5 kcal/mol)

CS(=O)(=O)c1coc(Br)n1 + Cl → O=S(=O)(CCl)c1coc(Br)n1 + [H][H]
Broken: C-H in CS(=O)(=O)c1coc(Br)n1 102.5, Cl-H in Cl 103.0
Formed: C-Cl in O=S(=O)(CCl)c1coc(Br)n1 82.5, H-H in [H][H] 104.1
ΔH = 205.5 - 186.6 = 18.9 kcal/mol